Bond dissociation enthalpies of CC(=O)OCC(C)CF (calculated, isolated molecules, 298.15 K, ±2 kJ/mol)

| bond | radicals formed | bond dissociation enthalpy (kJ/mol) |
| --- | --- | --- |
| C-C | [CH3] (methyl radical) + CC(CF)CO[C]=O | 395 |
| C-O | C[C]=O (acetyl radical) + CC(C[O])CF | 417 |
| C-O | CC([O])=O + [CH2]C(C)CF | 375 |
| C-C | [CH2]OC(C)=O + C[CH]CF | 372 |
| C-C | CC(=O)OC[CH]CF + [CH3] (methyl radical) | 383 |
| C-C | C[CH]COC(C)=O + [CH2]F | 382 |
| C-F | [CH2]C(C)COC(C)=O + [F] (fluorine atom) | 474 |
| C-H | [CH2]C(=O)OCC(C)CF + [H] (hydrogen atom) | 414 |
| C-H | CC(=O)O[CH]C(C)CF + [H] (hydrogen atom) | 412 |
| C-H | C[C](CF)COC(C)=O + [H] (hydrogen atom) | 411 |
| C-H | [CH2]C(CF)COC(C)=O + [H] (hydrogen atom) | 428 |
| C-H | CC(=O)OCC(C)[CH]F + [H] (hydrogen atom) | 421 |